Molecules in contact, computed (gas phase, best geometry found, against the relaxed molecules far apart, from a machine-learned potential, ±0.1 kcal/mol)

pair: interaction energy (kcal/mol), closest contact
CC(=O)C=C=O with CN(C)C: -5.4, H···N 2.51 Å
O=c1cc[nH]c(=O)[nH]1 with C1=CCC=C1: -7.1, H···C 2.35 Å